## Conformers, computed (gas phase, atoms numbered as in the SMILES, hydrogens last, ±0.004 eV)

### O=C(C[C@H]1CO1)C[C@@H](O)F

conformer: shape, ΔE (eV)
1: O1-C2-C3-C4 -110°; C2-C3-C4-C5 -148°; O1-C2-C7-C8 26°; C2-C7-C8-O9 -56°; C7-C8-O9-H19 47°; hydrogen bond O9-H···O1 1.93 Å, 0.000
2: O1-C2-C3-C4 8°; C2-C3-C4-C5 95°; O1-C2-C7-C8 38°; C2-C7-C8-O9 -58°; C7-C8-O9-H19 43°; hydrogen bond O9-H···O1 1.92 Å, 0.011
3: O1-C2-C3-C4 92°; C2-C3-C4-C5 -39°; O1-C2-C7-C8 42°; C2-C7-C8-O9 -58°; C7-C8-O9-H19 42°; hydrogen bond O9-H···O1 1.92 Å, 0.022
4: O1-C2-C3-C4 -105°; C2-C3-C4-C5 94°; O1-C2-C7-C8 49°; C2-C7-C8-O9 -60°; C7-C8-O9-H19 39°; hydrogen bond O9-H···O1 1.93 Å, 0.045

### O=C(CC(O)O)CC1CC1

1: O1-C2-C3-C4 61°; C2-C3-C4-O5 -64°; C3-C4-O5-H14 40°; C3-C4-O6-H15 -169°; O1-C2-C7-C8 -1°; hydrogen bond O5-H···O1 1.98 Å, 0.000
2: O1-C2-C3-C4 -56°; C2-C3-C4-O5 63°; C3-C4-O5-H14 -41°; C3-C4-O6-H15 170°; O1-C2-C7-C8 -5°; hydrogen bond O5-H···O1 1.96 Å, 0.004
3: O1-C2-C3-C4 -50°; C2-C3-C4-O5 62°; C3-C4-O5-H14 -42°; C3-C4-O6-H15 170°; O1-C2-C7-C8 -118°; hydrogen bond O5-H···O1 1.93 Å, 0.023
4: O1-C2-C3-C4 -45°; C2-C3-C4-O5 -64°; C3-C4-O5-H14 170°; C3-C4-O6-H15 -42°; O1-C2-C7-C8 103°; hydrogen bond O6-H···O1 1.92 Å, 0.025
5: O1-C2-C3-C4 41°; C2-C3-C4-O5 63°; C3-C4-O5-H14 -170°; C3-C4-O6-H15 44°; O1-C2-C7-C8 112°; hydrogen bond O6-H···O1 1.92 Å, 0.034

### O=C(C[C@H]1CO1)C[C@@H](O)Oc1ccccc1

1: O1-C2-C3-C4 -116°; C2-C3-C4-C5 -151°; O1-C2-C7-C8 52°; C2-C7-C8-O9 -64°; C7-C8-O9-H25 43°; hydrogen bond O9-H···O1 1.96 Å, 0.000
2: O1-C2-C3-C4 91°; C2-C3-C4-C5 -39°; O1-C2-C7-C8 47°; C2-C7-C8-O9 -62°; C7-C8-O9-H25 44°; hydrogen bond O9-H···O1 1.95 Å, 0.037
3: O1-C2-C3-C4 -105°; C2-C3-C4-C5 92°; O1-C2-C7-C8 52°; C2-C7-C8-O9 -63°; C7-C8-O9-H25 42°; hydrogen bond O9-H···O1 1.95 Å, 0.039
4: O1-C2-C3-C4 -111°; C2-C3-C4-C5 -144°; O1-C2-C7-C8 63°; C2-C7-C8-O9 59°; C7-C8-O9-H25 50°; hydrogen bond O9-H···O6 2.09 Å, 0.043
5: O1-C2-C3-C4 -58°; C2-C3-C4-C5 -127°; O1-C2-C7-C8 122°; C2-C7-C8-O9 -51°; C7-C8-O9-H25 69°; hydrogen bond O9-H···O6 1.85 Å, 0.048

### O=C(C[C@H](O)[SiH3])C[N+](=O)[O-]

1: O1-C2-C3-C4 -1°; C2-C3-C4-O5 -61°; C3-C4-O5-H14 70°; O1-C2-C7-N8 -164°; C2-C7-N8-O9 -96°; hydrogen bond O5-H···O1 2.19 Å, 0.000
2: O1-C2-C3-C4 -89°; C2-C3-C4-O5 -51°; C3-C4-O5-H14 -56°; O1-C2-C7-N8 -155°; C2-C7-N8-O9 -89°; hydrogen bond O5-H···O9 2.14 Å, 0.047
3: O1-C2-C3-C4 2°; C2-C3-C4-O5 67°; C3-C4-O5-H14 -76°; O1-C2-C7-N8 169°; C2-C7-N8-O9 96°, 0.054
4: O1-C2-C3-C4 0°; C2-C3-C4-O5 -62°; C3-C4-O5-H14 67°; O1-C2-C7-N8 82°; C2-C7-N8-O9 -126°; hydrogen bond O5-H···O1 2.22 Å, 0.092

### O=C(C[C@H](O)c1ccco1)C[N+](=O)[O-]

1: O1-C2-C3-C4 5°; C2-C3-C4-O5 -64°; C3-C4-O5-H18 69°; C3-C4-C6-C7 122°; O1-C2-C11-N12 -177°; hydrogen bond O5-H···O1 2.17 Å, 0.000
2: O1-C2-C3-C4 -27°; C2-C3-C4-O5 67°; C3-C4-O5-H18 -61°; C3-C4-C6-C7 149°; O1-C2-C11-N12 -155°; hydrogen bond O5-H···O1 2.12 Å, 0.006
3: O1-C2-C3-C4 -41°; C2-C3-C4-O5 67°; C3-C4-O5-H18 -53°; C3-C4-C6-C7 141°; O1-C2-C11-N12 -149°; hydrogen bond O5-H···O1 2.07 Å, 0.009
4: O1-C2-C3-C4 -40°; C2-C3-C4-O5 69°; C3-C4-O5-H18 -57°; C3-C4-C6-C7 146°; O1-C2-C11-N12 -4°; hydrogen bond O5-H···O1 2.12 Å, 0.010
5: O1-C2-C3-C4 -73°; C2-C3-C4-O5 -58°; C3-C4-O5-H18 -175°; C3-C4-C6-C7 1°; O1-C2-C11-N12 -130°, 0.035

### O=C(CC1CCC1)C[C@H](O)C(=O)O

1: O1-C2-C3-C4 -99°; C2-C3-C4-C5 65°; O1-C2-C8-C9 14°; C2-C8-C9-O10 -62°; C8-C9-O10-H26 60°; hydrogen bond O10-H···O1 2.01 Å; hydrogen bond O13-H···O10 1.89 Å, 0.000
2: O1-C2-C3-C4 -85°; C2-C3-C4-C5 -177°; O1-C2-C8-C9 10°; C2-C8-C9-O10 -62°; C8-C9-O10-H26 62°; hydrogen bond O10-H···O1 2.03 Å; hydrogen bond O13-H···O10 1.89 Å, 0.001
3: O1-C2-C3-C4 -97°; C2-C3-C4-C5 67°; O1-C2-C8-C9 37°; C2-C8-C9-O10 65°; C8-C9-O10-H26 -132°; hydrogen bond O10-H···O12 2.05 Å, 0.043
4: O1-C2-C3-C4 -10°; C2-C3-C4-C5 -172°; O1-C2-C8-C9 -8°; C2-C8-C9-O10 66°; C8-C9-O10-H26 -66°; hydrogen bond O10-H···O1 2.15 Å, 0.055